Computed deprotonation enthalpy by substituent (gas phase, 298.15 K, from a machine-learned potential, ±0.6 kcal/mol)

{"substituent": "nitro", "molecule": "CS(=O)(=O)CS(=O)(=O)NC[N+](=O)[O-]", "product": "CS(=O)(=O)[CH-]S(=O)(=O)NC[N+](=O)[O-]", "deprotonation_enthalpy_kcal_per_mol": 329.5}
{"substituent": "carbamoyl", "molecule": "CS(=O)(=O)CS(=O)(=O)NCC(N)=O", "product": "CS(=O)(=O)[CH-]S(=O)(=O)NCC(N)=O", "deprotonation_enthalpy_kcal_per_mol": 330.2}
{"substituent": "formyl", "molecule": "CS(=O)(=O)CS(=O)(=O)NCC=O", "product": "CS(=O)(=O)[CH-]S(=O)(=O)NCC=O", "deprotonation_enthalpy_kcal_per_mol": 330.9}
{"substituent": "ethynyl", "molecule": "C#CCNS(=O)(=O)CS(C)(=O)=O", "product": "C#CCNS(=O)(=O)[CH-]S(C)(=O)=O", "deprotonation_enthalpy_kcal_per_mol": 332.4}
{"substituent": "methoxycarbonyl", "molecule": "COC(=O)CNS(=O)(=O)CS(C)(=O)=O", "product": "COC(=O)CNS(=O)(=O)[CH-]S(C)(=O)=O", "deprotonation_enthalpy_kcal_per_mol": 333.9}
{"substituent": "aminomethyl", "molecule": "CS(=O)(=O)CS(=O)(=O)NCCN", "product": "CS(=O)(=O)[CH-]S(=O)(=O)NCCN", "deprotonation_enthalpy_kcal_per_mol": 334.1}
{"substituent": "mercapto", "molecule": "CS(=O)(=O)CS(=O)(=O)NCS", "product": "CS(=O)(=O)[CH-]S(=O)(=O)NCS", "deprotonation_enthalpy_kcal_per_mol": 334.3}
{"substituent": "acetoxy", "molecule": "CC(=O)OCNS(=O)(=O)CS(C)(=O)=O", "product": "CC(=O)OCNS(=O)(=O)[CH-]S(C)(=O)=O", "deprotonation_enthalpy_kcal_per_mol": 334.4}
{"substituent": "benzyl", "molecule": "CS(=O)(=O)CS(=O)(=O)NCCc1ccccc1", "product": "CS(=O)(=O)[CH-]S(=O)(=O)NCCc1ccccc1", "deprotonation_enthalpy_kcal_per_mol": 335.5}
{"substituent": "phenyl", "molecule": "CS(=O)(=O)CS(=O)(=O)NCc1ccccc1", "product": "CS(=O)(=O)[CH-]S(=O)(=O)NCc1ccccc1", "deprotonation_enthalpy_kcal_per_mol": 336.1}
{"substituent": "tert-butyl", "molecule": "CC(C)(C)CNS(=O)(=O)CS(C)(=O)=O", "product": "CC(C)(C)CNS(=O)(=O)[CH-]S(C)(=O)=O", "deprotonation_enthalpy_kcal_per_mol": 336.4}
{"substituent": "H", "molecule": "CNS(=O)(=O)CS(C)(=O)=O", "product": "CNS(=O)(=O)[CH-]S(C)(=O)=O", "deprotonation_enthalpy_kcal_per_mol": 336.5}